Tautomers (calculated, isolated molecules, 298.15 K, from a machine-learned potential, ±0.4 kcal/mol)

| tautomer A | tautomer B | ΔH (A to B) (kcal/mol) | ΔG (A to B) (kcal/mol) |
| --- | --- | --- | --- |
| N#CCOC(O)C(N)=O | N#CCOC(=O)C(N)O | 5.3 | 5.1 |
| N#CCOC(O)C(=N)O | N#CCOC(=O)C(N)O | -8.3 | -8.8 |
| N#CCOC(O)=C(N)O | N#CCOC(=O)C(N)O | -23.3 | -23.4 |
| CC(=O)OC=C(O)[Si](C)(C)C | CC(=O)OCC(=O)[Si](C)(C)C | -3.8 | -4.3 |
| C=C(O)OCC(=O)[Si](C)(C)C | CC(=O)OCC(=O)[Si](C)(C)C | -25.7 | -26.6 |
| C=C(O)OC=C(O)[Si](C)(C)C | CC(=O)OCC(=O)[Si](C)(C)C | -28.1 | -28.6 |